Calculated forces (±9 kJ/mol/nm), one bond to hydrogen stretched or pressed. Atoms in the order of the SMILES, hydrogens last

molecule                       bond     relaxed length (nm)  length (nm)  force on H, away from its neighbour (kJ/mol/nm)  energy above the relaxed shape (kJ/mol)
C=C[C@H](C#N)OC(=O)COc1ccccc1  C15–H26  0.1081               0.0950       6462                                             36.9